Calculated bonds broken and formed (isolated molecules, 298.15 K, bond dissociation enthalpies in kJ/mol, ±2 kJ/mol)

C1=CC2CCC1C2 + OO (hydrogen peroxide) -> O (water) + OC1=CC2CCC1C2
Broken: H-C in C1=CC2CCC1C2 476.3, O-O in OO (hydrogen peroxide) 209.5
Formed: H-O in O (water) 496.4, C-O in OC1=CC2CCC1C2 473.7
ΔH = 685.8 - 970.1 = -284.3 kJ/mol